Calculated forces (±0.009 eV/Å), one bond to hydrogen stretched or pressed. Atoms in the order of the SMILES, hydrogens last

molecule                   bond    relaxed length (Å)  length (Å)  force on H, away from its neighbour (eV/Å)  energy above the relaxed shape (eV)
CC(=O)ON(OC(F)(F)F)C(=O)O  C1–H15  1.087               1.306       -4.038                                      0.537